Bond dissociation enthalpy by substituent (computed, isolated molecules, 298.15 K, ±0.5 kcal/mol)

| substituent | molecule | product | bond dissociation enthalpy (kcal/mol) |
| --- | --- | --- | --- |
| tert-butyl | CC(C)(C)c1ccc(C(=O)O)s1 | CC(C)(C)c1[c]cc(C(=O)O)s1 + [H] | 115.0 |
| isopropyl | CC(C)c1ccc(C(=O)O)s1 | CC(C)c1[c]cc(C(=O)O)s1 + [H] | 115.6 |
| H | O=C(O)c1cccs1 | O=C(O)c1c[c]cs1 + [H] | 115.9 |
| acetyl | CC(=O)c1ccc(C(=O)O)s1 | CC(=O)c1[c]cc(C(=O)O)s1 + [H] | 115.7 |
| methoxycarbonyl | COC(=O)c1ccc(C(=O)O)s1 | COC(=O)c1[c]cc(C(=O)O)s1 + [H] | 117.3 |
| ethyl | CCc1ccc(C(=O)O)s1 | CCc1[c]cc(C(=O)O)s1 + [H] | 115.6 |
| phenyl | O=C(O)c1ccc(-c2ccccc2)s1 | O=C(O)c1c[c]c(-c2ccccc2)s1 + [H] | 115.4 |
| cyclopropyl | O=C(O)c1ccc(C2CC2)s1 | O=C(O)c1c[c]c(C2CC2)s1 + [H] | 115.5 |